# Calculated reaction thermochemistry (isolated molecules, 298.15 K, ±0.8 kcal/mol)

reaction                                                                                                       heat of reaction (kcal/mol)
C#Cc1cc(OCS(C)(=O)=O)ccc1Cl + Cl (hydrogen chloride) = C#Cc1cccc(OCS(C)(=O)=O)c1 + ClCl (chlorine)             27.6
C#C (acetylene) + Cc1cccc(OCS(C)(=O)=O)c1 = C#Cc1cccc(OCS(C)(=O)=O)c1 + C (methane)                            -7.5
C#Cc1cccc(OCS(=O)(=O)CCl)c1 + Cl (hydrogen chloride) = C#Cc1cccc(OCS(C)(=O)=O)c1 + ClCl (chlorine)             22.6
C#Cc1ccc([N+](=O)[O-])c(OCS(C)(=O)=O)c1 + O (water) = C#Cc1cccc(OCS(C)(=O)=O)c1 + O[N+](=O)[O-] (nitric acid)  24.7
C=CCOc1cc(Br)ccc1[N+](=O)[O-] + O (water) = C=CCOc1cccc(Br)c1 + O[N+](=O)[O-] (nitric acid)                    24.6
BrCC(Br)COc1cccc(Br)c1 = C=CCOc1cccc(Br)c1 + BrBr (bromine)                                                    29.6
C=CCOc1ccc(Cl)c(Br)c1 + Cl (hydrogen chloride) = C=CCOc1cccc(Br)c1 + ClCl (chlorine)                           26.9
ClCCCOc1cccc(Br)c1 = C=CCOc1cccc(Br)c1 + Cl (hydrogen chloride)                                                16.7
N#Cc1cccc(OCC(Br)CBr)c1 = C=CCOc1cccc(C#N)c1 + BrBr (bromine)                                                  29.3
CC(Br)COc1cccc(C#N)c1 = C=CCOc1cccc(C#N)c1 + Br (hydrogen bromide)                                             19.8
C=CCOc1cc(C#N)cc([N+](=O)[O-])c1 + O (water) = C=CCOc1cccc(C#N)c1 + O[N+](=O)[O-] (nitric acid)                28.1
C=CCOc1cc(C#N)ccc1Cl + Cl (hydrogen chloride) = C=CCOc1cccc(C#N)c1 + ClCl (chlorine)                           27.3
COC(=O)c1cccc(OCC2CC=CCC2)c1 = C=CCOc1cccc(C(=O)OC)c1 + C=CC=C (1,3-butadiene)                                 41.4
C=CC(Cl)Oc1cccc(C(=O)OC)c1 + Cl (hydrogen chloride) = C=CCOc1cccc(C(=O)OC)c1 + ClCl (chlorine)                 30.9
COC(=O)c1cccc(OCCCCl)c1 = C=CCOc1cccc(C(=O)OC)c1 + Cl (hydrogen chloride)                                      16.0
COC(=O)c1cccc(OCC(Br)CBr)c1 = C=CCOc1cccc(C(=O)OC)c1 + BrBr (bromine)                                          28.9
CC(O)COc1cccc(C(C)C)c1 = C=CCOc1cccc(C(C)C)c1 + O (water)                                                      15.0
C=CCOc1cccc(C(C)CCl)c1 + Cl (hydrogen chloride) = C=CCOc1cccc(C(C)C)c1 + ClCl (chlorine)                       28.9
C=CCOc1cccc(C(C)C)c1Cl + Cl (hydrogen chloride) = C=CCOc1cccc(C(C)C)c1 + ClCl (chlorine)                       27.8
CC(Br)COc1cccc(C(C)C)c1 = C=CCOc1cccc(C(C)C)c1 + Br (hydrogen bromide)                                         20.4
C=CCOc1ccc([N+](=O)[O-])c(C(F)(F)F)c1 + O (water) = C=CCOc1cccc(C(F)(F)F)c1 + O[N+](=O)[O-] (nitric acid)      22.5
C=CCOc1cc(C(F)(F)F)ccc1Cl + Cl (hydrogen chloride) = C=CCOc1cccc(C(F)(F)F)c1 + ClCl (chlorine)                 27.5
CC(O)COc1cccc(C(F)(F)F)c1 = C=CCOc1cccc(C(F)(F)F)c1 + O (water)                                                14.7
C=CC(Cl)Oc1cccc(C(F)(F)F)c1 + Cl (hydrogen chloride) = C=CCOc1cccc(C(F)(F)F)c1 + ClCl (chlorine)               31.0
C=CCOc1cc(Cl)cc(C(N)=O)c1 + Cl (hydrogen chloride) = C=CCOc1cccc(C(N)=O)c1 + ClCl (chlorine)                   28.9
NC(=O)c1cccc(OCC2CC=CCC2)c1 = C=CCOc1cccc(C(N)=O)c1 + C=CC=C (1,3-butadiene)                                   41.3
NC(=O)c1cccc(OCCCCl)c1 = C=CCOc1cccc(C(N)=O)c1 + Cl (hydrogen chloride)                                        16.6
C=CCOc1cccc(C(=O)O)c1 + N (ammonia) = C=CCOc1cccc(C(N)=O)c1 + O (water)                                        -0.2
Cc1cccc(OCC(C)Br)c1 = C=CCOc1cccc(C)c1 + Br (hydrogen bromide)                                                 20.4
C=CCOc1cccc(C)c1Cl + Cl (hydrogen chloride) = C=CCOc1cccc(C)c1 + ClCl (chlorine)                               28.8
C=CCOc1ccc([N+](=O)[O-])c(C)c1 + O (water) = C=CCOc1cccc(C)c1 + O[N+](=O)[O-] (nitric acid)                    29.7
Cc1cccc(OCC(Br)CBr)c1 = C=CCOc1cccc(C)c1 + BrBr (bromine)                                                      29.8